Computed conformers of NCc1ccc(F)[nH]1 (isolated molecules, atoms numbered as in the SMILES, hydrogens last, from a machine-learned potential, ±0.1 kcal/mol)

conformer	shape	relative energy (kcal/mol)
1	H9-N1-C2-C3 -173°; N1-C2-C3-C4 -140°	0.00
2	H9-N1-C2-C3 -62°; N1-C2-C3-C4 -102°	2.26
3	H9-N1-C2-C3 -65°; N1-C2-C3-C4 -22°	3.05